Electron affinities of radicals, calculated (isolated molecules, 298.15 K, ±0.5 kcal/mol):

| radical | anion | electron affinity (kcal/mol) |
| --- | --- | --- |
| [O]S(=O)(=O)OCCCO | O=S(=O)([O-])OCCCO | 110.5 |